Bonds broken and formed, calculated (gas phase, 298.15 K, bond dissociation enthalpies in kJ/mol, ±1.9 kJ/mol)

CNC(=O)NCF + ammonia (N) → NC(=O)NCF + methylamine (CN); broken C-N in CNC(=O)NCF 400, N-H in ammonia (N) 449; formed C-N in NC(=O)NCF 412, N-H in methylamine (CN) 416; ΔH 849 - 828 = 21 kJ/mol